One bond to hydrogen stretched or pressed: calculated positions (Å) and forces (eV/Å, ±0.009); atoms in the order of the SMILES, hydrogens last

| molecule | bond | relaxed length (Å) | length (Å) | force on H, away from its neighbour (eV/Å) | energy above the relaxed shape (eV) |
| --- | --- | --- | --- | --- | --- |
| C=CO[C@H](/C=C\C(N)=O)CCl | C2–H14 | 1.081 | 1.189 | -2.819 | 0.169 |
| CSCC(=O)O[C@H](C)CCF | C10–H23 | 1.089 | 1.197 | -2.619 | 0.158 |
| CC(C)COCOCN | C1–H11 | 1.090 | 1.199 | -2.649 | 0.161 |

## C=CO[C@H](/C=C\C(N)=O)CCl

atom x y z Fx Fy Fz
C1 -0.589 -0.115 -2.690 -0.050 -0.050 -0.085
C2 -1.478 -0.942 -2.138 -1.572 -1.570 -1.351
O3 -1.749 -1.123 -0.823 -0.054 -0.056 -0.148
C4 -0.999 -0.333 0.090 0.057 0.045 0.003
C5 0.411 -0.852 0.176 0.008 0.008 0.007
C6 1.491 -0.188 0.601 -0.010 -0.026 -0.026
C7 1.473 1.229 1.035 -0.021 0.022 0.027
N8 2.699 1.754 1.296 -0.007 -0.005 -0.014
O9 0.450 1.885 1.163 0.024 -0.015 -0.005
C10 -1.716 -0.392 1.422 -0.018 -0.001 -0.008
Cl11 -1.681 -2.027 2.137 -0.004 0.002 0.007
H12 0.061 0.532 -2.123 -0.012 -0.011 0.015
H13 -0.518 -0.093 -3.765 0.011 0.004 0.000
H14 -2.173 -1.647 -2.797 1.652 1.666 1.563
H15 -1.009 0.713 -0.223 -0.007 -0.021 0.008
H16 0.523 -1.886 -0.126 -0.002 0.005 0.003
H17 2.442 -0.706 0.623 -0.006 0.007 0.000
H18 3.541 1.241 1.124 0.001 0.005 0.004
H19 2.754 2.722 1.554 0.003 0.000 0.000
H20 -1.236 0.287 2.118 0.002 -0.003 -0.003
H21 -2.760 -0.124 1.288 0.006 -0.006 -0.001

## CSCC(=O)O[C@H](C)CCF

atom x y z Fx Fy Fz
C1 2.227 -1.125 2.309 0.002 0.039 -0.033
S2 1.010 0.112 2.795 0.000 -0.018 0.003
C3 1.360 1.380 1.555 0.018 0.018 -0.001
C4 1.084 0.855 0.173 -0.041 0.016 0.048
O5 1.935 0.436 -0.570 0.036 -0.017 -0.040
O6 -0.228 0.865 -0.099 0.011 -0.001 -0.005
C7 -0.638 0.211 -1.323 0.012 -0.014 0.004
C8 -0.648 1.216 -2.452 -0.006 -0.014 -0.006
C9 -2.003 -0.380 -1.034 -0.102 -0.046 0.003
C10 -1.970 -1.414 0.065 -2.118 -0.938 0.378
F11 -1.166 -2.481 -0.330 -0.110 0.079 0.046
H12 2.156 -1.925 3.040 -0.002 -0.029 0.021
H13 2.016 -1.520 1.319 0.002 -0.002 0.005
H14 3.229 -0.703 2.332 -0.004 -0.005 0.008
H15 0.703 2.215 1.788 -0.005 0.001 -0.006
H16 2.400 1.689 1.617 -0.010 -0.002 0.001
H17 0.079 -0.582 -1.530 0.002 0.006 0.003
H18 -1.337 2.030 -2.231 -0.003 0.003 0.009
H19 0.349 1.623 -2.604 -0.002 -0.002 0.002
H20 -0.967 0.732 -3.374 0.005 0.005 -0.002
H21 -2.388 -0.835 -1.947 -0.002 0.006 -0.005
H22 -2.691 0.418 -0.744 0.009 -0.007 0.002
H23 -3.063 -1.850 0.284 2.388 0.970 -0.465
H24 -1.545 -1.009 0.982 -0.082 -0.050 0.031

## CC(C)COCOCN

atom x y z Fx Fy Fz
C1 0.451 1.951 0.840 1.772 -0.740 -1.340
C2 -0.870 1.658 0.140 0.101 -0.024 -0.059
C3 -0.947 2.361 -1.209 0.004 0.017 -0.017
C4 -1.100 0.165 -0.003 0.005 -0.043 -0.010
O5 -0.073 -0.387 -0.815 -0.001 -0.023 -0.009
C6 -0.255 -1.753 -1.070 -0.017 0.014 -0.002
O7 -0.080 -2.570 0.048 0.018 0.010 -0.008
C8 1.277 -2.651 0.494 -0.008 -0.015 -0.004
N9 1.713 -1.618 1.382 0.014 0.022 -0.017
H10 0.503 1.460 1.812 0.075 -0.050 -0.036
H11 1.373 1.572 0.173 -2.027 0.848 1.480
H12 0.573 3.022 0.999 0.079 -0.017 -0.058
H13 -1.684 2.026 0.772 0.018 0.008 0.020
H14 -0.164 1.996 -1.872 0.004 -0.003 0.010
H15 -1.908 2.182 -1.693 -0.006 0.001 0.002
H16 -0.821 3.437 -1.093 -0.006 -0.006 0.004
H17 -1.097 -0.321 0.977 0.001 0.009 0.007
H18 -2.070 -0.028 -0.475 -0.003 0.003 0.006
H19 -1.272 -1.942 -1.419 -0.002 -0.003 -0.003
H20 0.473 -2.000 -1.846 0.000 -0.001 0.005
H21 1.929 -2.658 -0.383 -0.011 0.001 0.010
H22 1.349 -3.608 1.004 0.004 -0.005 -0.003
H23 1.161 -1.616 2.228 -0.010 -0.003 0.015
H24 1.623 -0.712 0.944 -0.002 -0.001 0.006